Reaction enthalpies from bond strengths, computed (isolated molecules, 298.15 K, bond dissociation enthalpies in kJ/mol, ±2 kJ/mol):

CCNC(=O)C(CN)CC(F)(F)F + F -> CCF + NCC(CC(F)(F)F)C(N)=O: ΔH 28.8 kJ/mol
  broken: C-N in CCNC(=O)C(CN)CC(F)(F)F 410.4, F-H in F 570.3
  formed: C-F in CCF 473.2, N-H in NCC(CC(F)(F)F)C(N)=O 478.7